Isomers, computed (gas phase, 298.15 K, ±1.3 kJ/mol)

**C17H27NO**

isomer: ΔH relative to the lowest isomer listed (kJ/mol)
O=C(N[C@H]1CC[C@]23CCCC[C@@H]2CCC[C@@H]13)C1CC1: 72.0
O=C(N[C@H]1CC[C@]23CCCC[C@H]2CCC[C@@H]13)C1CC1: 21.5
O=C(N[C@H]1CC[C@]23CCCC[C@H]2CCC[C@H]13)C1CC1: 7.5
O=C(N[C@H]1CC[C@]23CCCC[C@@H]2CCC[C@H]13)C1CC1: 0.0

**C11H8ClN**

Clc1ccnc(-c2ccccc2)c1: 0.0
N#Cc1ccc(C2=C[C@H](Cl)C2)cc1: 141.5
N#Cc1ccc([C@H]2C=C(Cl)C2)cc1: 155.6

**C13H20N5PS**

C[C@H](c1ncc(P(C)C)c2nn[nH]c12)[C@H]1CNCSC1: 8.0
C[C@H](c1ncc(P(C)C)c2nn[nH]c12)[C@@H]1CNCSC1: 0.0

**C17H29ClN4**

CC[C@]1(NC)CCC[C@@H]2[C@@H](CCC[C@H]2Nc2nc(Cl)c[nH]2)C1: 10.0
CC[C@]1(NC)CCC[C@H]2[C@@H](CCC[C@@H]2Nc2nc(Cl)c[nH]2)C1: 18.6
CC[C@]1(NC)CCC[C@@H]2[C@H](CCC[C@@H]2Nc2nc(Cl)c[nH]2)C1: 0.0
CC[C@]1(NC)CCC[C@@H]2[C@H](CCC[C@H]2Nc2nc(Cl)c[nH]2)C1: 3.4